Calculated conformers (isolated molecules, atoms numbered as in the SMILES, hydrogens last, ±0.004 eV):

**O=S(=O)(NC1CCCC1)[C@@H]1COC[C@H]2CCCC[C@]21CCO**

| conformer | shape | ΔE (eV) |
| --- | --- | --- |
| 1 | O1-S2-N4-C5 -11°; S2-N4-C5-C6 82°; O1-S2-C10-C11 66°; C18-C19-C20-C21 -158°; C19-C20-C21-O22 -152°; S2 on C10 axial; C15 on C14 equatorial; C18 on C19 axial; C20 on C19 equatorial; C13 on C14 axial; C20 on C19 axial; C10 on C19 equatorial | 0.000 |
| 2 | O1-S2-N4-C5 10°; S2-N4-C5-C6 169°; O1-S2-C10-C11 64°; C18-C19-C20-C21 -159°; C19-C20-C21-O22 -153°; S2 on C10 axial; C15 on C14 equatorial; C18 on C19 axial; C20 on C19 equatorial; C13 on C14 axial; C20 on C19 axial; C10 on C19 equatorial; hydrogen bond O22-H···O3 2.30 Å | 0.026 |
| 3 | O1-S2-N4-C5 -18°; S2-N4-C5-C6 85°; O1-S2-C10-C11 82°; C18-C19-C20-C21 -172°; C19-C20-C21-O22 51°; S2 on C10 axial; C15 on C14 equatorial; C18 on C19 axial; C20 on C19 equatorial; C13 on C14 axial; C20 on C19 axial; C10 on C19 equatorial; hydrogen bond O22-H···O1 2.13 Å | 0.081 |
| 4 | O1-S2-N4-C5 75°; S2-N4-C5-C6 161°; O1-S2-C10-C11 -173°; C18-C19-C20-C21 -138°; C19-C20-C21-O22 -71°; S2 on C10 axial; C15 on C14 equatorial; C18 on C19 axial; C20 on C19 equatorial; C13 on C14 axial; C20 on C19 axial; C10 on C19 equatorial; hydrogen bond N4-H···O12 2.05 Å | 0.122 |
| 5 | O1-S2-N4-C5 -133°; S2-N4-C5-C6 81°; O1-S2-C10-C11 -175°; C18-C19-C20-C21 32°; C19-C20-C21-O22 -83° | 0.153 |

**C=C[C@@H](OC(=O)CCCl)B(O)O**

| conformer | shape | ΔE (eV) |
| --- | --- | --- |
| 1 | C1-C2-C3-O4 112°; C2-C3-O4-C5 74°; C3-O4-C5-O6 -1°; O4-C5-C7-C8 -41°; C5-C7-C8-Cl9 -59° | 0.000 |
| 2 | C1-C2-C3-O4 133°; C2-C3-O4-C5 79°; C3-O4-C5-O6 0°; O4-C5-C7-C8 -154°; C5-C7-C8-Cl9 71° | 0.014 |
| 3 | C1-C2-C3-O4 128°; C2-C3-O4-C5 171°; C3-O4-C5-O6 2°; O4-C5-C7-C8 112°; C5-C7-C8-Cl9 178° | 0.052 |

**CSCC(=O)CC=O**

| conformer | shape | ΔE (eV) |
| --- | --- | --- |
| 1 | C1-S2-C3-C4 67°; S2-C3-C4-O5 -99°; C3-C4-C6-C7 74°; C4-C6-C7-O8 -7° | 0.000 |
| 2 | C1-S2-C3-C4 -69°; S2-C3-C4-O5 96°; C3-C4-C6-C7 169°; C4-C6-C7-O8 129° | 0.023 |
| 3 | C1-S2-C3-C4 68°; S2-C3-C4-O5 -104°; C3-C4-C6-C7 125°; C4-C6-C7-O8 -131° | 0.024 |
| 4 | C1-S2-C3-C4 -68°; S2-C3-C4-O5 120°; C3-C4-C6-C7 104°; C4-C6-C7-O8 7° | 0.033 |
| 5 | C1-S2-C3-C4 -67°; S2-C3-C4-O5 98°; C3-C4-C6-C7 164°; C4-C6-C7-O8 -134° | 0.037 |

16
CSCC(=O)CC=O conformer 1, 0.000 eV
C 0.463 -2.538 -0.824
S 0.923 -0.933 -1.502
C -0.532 0.023 -1.008
C -0.544 0.139 0.493
O -1.231 -0.586 1.178
C 0.389 1.153 1.120
C -0.086 2.570 0.919
O -1.021 2.879 0.223
H 0.350 -2.495 0.256
H 1.269 -3.222 -1.078
H -0.462 -2.887 -1.277
H -1.441 -0.468 -1.348
H -0.437 1.000 -1.478
H 0.478 0.955 2.188
H 1.388 1.073 0.682
H 0.493 3.339 1.457

16
CSCC(=O)CC=O conformer 2, 0.023 eV
C -0.361 2.536 0.342
S -0.730 1.228 1.525
C 0.725 0.180 1.267
C 0.625 -0.449 -0.099
O 1.185 0.036 -1.058
C -0.243 -1.683 -0.222
C -0.486 -2.058 -1.659
O -0.308 -3.169 -2.092
H -1.204 3.222 0.372
H 0.544 3.064 0.631
H -0.252 2.139 -0.663
H 0.699 -0.570 2.056
H 1.634 0.773 1.340
H 0.230 -2.516 0.299
H -1.201 -1.483 0.267
H -0.857 -1.249 -2.307

16
CSCC(=O)CC=O conformer 3, 0.024 eV
C 1.948 -0.190 1.831
S 0.221 0.252 2.092
C -0.062 1.199 0.574
C -0.007 0.242 -0.587
O 0.955 0.186 -1.322
C -1.187 -0.692 -0.782
C -1.732 -0.541 -2.184
O -2.903 -0.395 -2.425
H 2.078 -0.765 0.917
H 2.241 -0.797 2.684
H 2.568 0.703 1.795
H 0.694 1.973 0.461
H -1.051 1.643 0.675
H -0.807 -1.712 -0.685
H -1.981 -0.537 -0.057
H -0.976 -0.569 -2.986

16
CSCC(=O)CC=O conformer 4, 0.033 eV
C -1.051 1.841 -0.783
S 0.707 1.457 -0.888
C 0.595 -0.262 -1.427
C 0.027 -1.152 -0.345
O -0.994 -1.777 -0.507
C 0.781 -1.217 0.967
C 0.126 -0.420 2.073
O -0.945 0.122 1.994
H -1.120 2.892 -0.515
H -1.524 1.686 -1.751
H -1.535 1.241 -0.018
H 1.617 -0.568 -1.653
H -0.017 -0.349 -2.322
H 0.810 -2.257 1.299
H 1.809 -0.864 0.872
H 0.713 -0.374 3.006

**C[C@@H](c1cnon1)c1ccn(C#C/C=N/O)n1**

| conformer | shape | ΔE (eV) |
| --- | --- | --- |
| 1 | C1-C2-C3-C4 69°; C1-C2-C8-C9 132°; C14-N15-O16-H26 -180° | 0.000 |
| 2 | C1-C2-C3-C4 -177°; C1-C2-C8-C9 -55°; C14-N15-O16-H26 180° | 0.004 |
| 3 | C1-C2-C3-C4 71°; C1-C2-C8-C9 132°; C14-N15-O16-H26 180° | 0.019 |
| 4 | C1-C2-C3-C4 70°; C1-C2-C8-C9 129°; C14-N15-O16-H26 179° | 0.031 |

**PCc1ccccc1**

| conformer | shape | ΔE (eV) |
| --- | --- | --- |
| 1 | H9-P1-C2-C3 47°; P1-C2-C3-C4 89° | 0.000 |
| 2 | H9-P1-C2-C3 -71°; P1-C2-C3-C4 93° | 0.019 |

17
PCc1ccccc1 conformer 1, 0.000 eV
P 0.125 2.389 1.881
C -0.353 1.922 0.144
C -0.166 0.477 -0.201
C -1.186 -0.447 0.027
C -1.002 -1.794 -0.260
C 0.207 -2.239 -0.781
C 1.230 -1.326 -1.015
C 1.043 0.021 -0.727
H 1.372 1.724 1.894
H -0.539 1.322 2.527
H 0.235 2.559 -0.518
H -1.396 2.217 0.022
H -2.130 -0.106 0.432
H -1.805 -2.496 -0.079
H 0.350 -3.286 -1.007
H 2.172 -1.662 -1.426
H 1.843 0.727 -0.913

17
PCc1ccccc1 conformer 2, 0.019 eV
P -2.633 -1.065 -0.300
C -1.553 0.318 -0.928
C -0.229 0.290 -0.221
C 0.847 -0.410 -0.767
C 2.067 -0.469 -0.102
C 2.225 0.169 1.123
C 1.157 0.866 1.677
C -0.061 0.924 1.010
H -1.903 -2.122 -0.891
H -3.596 -1.034 -1.336
H -1.416 0.245 -2.005
H -2.076 1.250 -0.714
H 0.728 -0.907 -1.721
H 2.892 -1.011 -0.541
H 3.172 0.124 1.641
H 1.272 1.367 2.628
H -0.891 1.465 1.447

**C=CCN/C=C\c1ccc(C#N)cc1**

| conformer | shape | ΔE (eV) |
| --- | --- | --- |
| 1 | C1-C2-C3-N4 1°; C2-C3-N4-C5 -75°; C3-N4-C5-C6 157°; C5-C6-C7-C8 -150° | 0.000 |
| 2 | C1-C2-C3-N4 -120°; C2-C3-N4-C5 -167°; C3-N4-C5-C6 -157°; C5-C6-C7-C8 151° | 0.021 |
| 3 | C1-C2-C3-N4 124°; C2-C3-N4-C5 -68°; C3-N4-C5-C6 -159°; C5-C6-C7-C8 152° | 0.030 |
| 4 | C1-C2-C3-N4 -122°; C2-C3-N4-C5 65°; C3-N4-C5-C6 -157°; C5-C6-C7-C8 150° | 0.039 |